Conformers (calculated, isolated molecules, atoms numbered as in the SMILES, hydrogens last, machine-learned potential, ±0.004 eV)

CN(/C=C/[S@@](C)=O)COC(F)(F)F

conformer: shape | ΔE (eV)
- 1: C1-N2-C3-C4 -7°; C3-C4-S5-C6 -114°; C1-N2-C8-O9 -61°; N2-C8-O9-C10 -72°; C8-O9-C10-F11 -169° | 0.000
- 2: C1-N2-C3-C4 -9°; C3-C4-S5-C6 -117°; C1-N2-C8-O9 -68°; N2-C8-O9-C10 165°; C8-O9-C10-F11 -62° | 0.006
- 3: C1-N2-C3-C4 -9°; C3-C4-S5-C6 -116°; C1-N2-C8-O9 -69°; N2-C8-O9-C10 157°; C8-O9-C10-F11 176° | 0.007
- 4: C1-N2-C3-C4 -9°; C3-C4-S5-C6 -117°; C1-N2-C8-O9 -69°; N2-C8-O9-C10 179°; C8-O9-C10-F11 60° | 0.008
- 5: C1-N2-C3-C4 7°; C3-C4-S5-C6 -115°; C1-N2-C8-O9 70°; N2-C8-O9-C10 -175°; C8-O9-C10-F11 -59° | 0.011

CN(/C=C\[S@@](C)=O)COC(F)(F)F

- 1: C1-N2-C3-C4 -5°; C3-C4-S5-C6 162°; C1-N2-C8-O9 -75°; N2-C8-O9-C10 174°; C8-O9-C10-F11 -63° | 0.000
- 2: C1-N2-C3-C4 12°; C3-C4-S5-C6 129°; C1-N2-C8-O9 73°; N2-C8-O9-C10 -168°; C8-O9-C10-F11 -57° | 0.032
- 3: C1-N2-C3-C4 14°; C3-C4-S5-C6 154°; C1-N2-C8-O9 72°; N2-C8-O9-C10 -161°; C8-O9-C10-F11 -176° | 0.034
- 4: C1-N2-C3-C4 -158°; C3-C4-S5-C6 168°; C1-N2-C8-O9 74°; N2-C8-O9-C10 -172°; C8-O9-C10-F11 64° | 0.042